Computed conformers (gas phase, atoms numbered as in the SMILES, hydrogens last, machine-learned potential, ±0.1 kcal/mol):

C[C@@H]1CCC(=O)O1:

conformer: shape | relative energy (kcal/mol)
1: differs in other angles | 0.00
2: differs in other angles | 0.55

CC(C)NC(=S)NCN:

1: C1-C2-N4-C5 -154°; C2-N4-C5-S6 3°; N4-C5-N7-C8 -25°; C5-N7-C8-N9 74°; N7-C8-N9-H21 -178°; hydrogen bond N4-H···N9 2.08 Å | 0.00
2: C1-C2-N4-C5 154°; C2-N4-C5-S6 -7°; N4-C5-N7-C8 174°; C5-N7-C8-N9 -71°; N7-C8-N9-H21 -57° | 0.98
3: C1-C2-N4-C5 -168°; C2-N4-C5-S6 -167°; N4-C5-N7-C8 175°; C5-N7-C8-N9 -71°; N7-C8-N9-H21 -57° | 1.14
4: C1-C2-N4-C5 79°; C2-N4-C5-S6 -180°; N4-C5-N7-C8 180°; C5-N7-C8-N9 73°; N7-C8-N9-H21 56° | 1.26
5: C1-C2-N4-C5 -80°; C2-N4-C5-S6 -8°; N4-C5-N7-C8 21°; C5-N7-C8-N9 63°; N7-C8-N9-H21 -58° | 2.35

C#C[C@@H]1CCC[C@@H](C=O)N1:

1: C6-C7-C8-O9 138°; C2 on C3 axial; C8 on C7 equatorial | 0.00
2: C6-C7-C8-O9 -31°; C2 on C3 axial; C8 on C7 equatorial | 1.28
3: C6-C7-C8-O9 135°; C2 on C3 equatorial; C8 on C7 axial | 1.53
4: C6-C7-C8-O9 -18°; C2 on C3 equatorial; C8 on C7 axial | 2.14

C#C[C@@H]1CCC[C@H](C=O)N1:

1: C6-C7-C8-O9 -138°; C2 on C3 equatorial; C8 on C7 equatorial | 0.00
2: C6-C7-C8-O9 -107°; C2 on C3 equatorial; C8 on C7 equatorial | 1.15
3: C6-C7-C8-O9 -114°; hydrogen bond N10-H···O9 2.19 Å | 4.57
4: C6-C7-C8-O9 -125° | 5.53
5: C6-C7-C8-O9 7° | 6.14

COC(=O)c1nc(SC)c[nH]1:

1: C1-O2-C3-O4 1°; O2-C3-C5-N6 0°; N6-C7-S8-C9 44° | 0.00
2: C1-O2-C3-O4 1°; O2-C3-C5-N6 2°; N6-C7-S8-C9 -48° | 0.02
3: C1-O2-C3-O4 0°; O2-C3-C5-N6 0°; N6-C7-S8-C9 1° | 0.12
4: C1-O2-C3-O4 0°; O2-C3-C5-N6 179°; N6-C7-S8-C9 1° | 1.89

C=C(C)[C@@H]1CC[C@@H](c2ccccc2)C1=O:

1: C1-C2-C4-C5 -119°; C6-C7-C8-C9 69° | 0.00
2: C1-C2-C4-C5 13°; C6-C7-C8-C9 66° | 0.04
3: C1-C2-C4-C5 11°; C6-C7-C8-C9 -173° | 0.48
4: C1-C2-C4-C5 118°; C6-C7-C8-C9 68° | 0.92
5: C1-C2-C4-C5 118°; C6-C7-C8-C9 -178° | 1.10